Relaxed molecules, calculated positions (pm). Atoms in no particular order

atom	x (pm)	y (pm)	z (pm)
C1	21.3	108.3	178.1
H2	-41.4	129.7	264.5
C3	-4.6	27.8	-62.5
H4	-164.4	64.7	-326.3
H5	104.5	31.0	-71.5
C6	128.2	1.3	209.7
H7	19.7	-283.0	56.0
H8	162.7	-9.2	312.3
N9	90.7	-218.6	88.4
H10	142.3	-188.1	7.0
C11	-65.7	147.1	-139.8
C12	-46.0	8.0	81.2
H13	-155.0	2.1	86.1
H14	55.6	202.2	135.1
H15	-7.2	238.5	-147.4
H16	-164.6	171.3	-100.6
H17	-161.8	-102.1	-140.5
H18	12.7	66.6	-327.7
H19	214.9	10.7	144.3
C20	-75.3	56.5	-264.5
C21	31.4	-105.4	156.0
C22	-63.6	-65.8	-171.0
H23	-3.5	-150.2	-204.5
H24	-30.6	-143.3	237.3

Bonds of each atom but hydrogen, with their lengths:
C1: H2 108.9, C6 154.5, C12 154.9, H14 108.8
C3: H5 109.5, C11 154.7, C12 150.8, C22 155.0
C6: C1 154.5, H8 108.8, H19 109.0, C21 153.7
N9: H7 101.2, H10 101.1, C21 144.6
C11: C3 154.7, H15 108.8, H16 109.1, C20 154.4
C12: C1 154.9, C3 150.8, H13 109.3, C21 156.4
C20: H4 108.7, C11 154.4, H18 108.8, C22 154.4
C21: C6 153.7, N9 144.6, C12 156.4, H24 109.0
C22: C3 155.0, H17 109.0, C20 154.4, H23 108.9

SMILES: N[C@H]1CC[C@H]1C1CCC1

Atoms in the order of the SMILES: N9, C21, C6, C1, C12, C3, C22, C20, C11


atom	x (pm)	y (pm)	z (pm)
H1	-258.5	-90.8	-203.8
H2	359.1	87.6	21.0
C3	-134.9	7.5	-57.2
H4	469.5	-31.0	77.9
H5	136.0	43.9	-30.2
H6	-20.3	256.4	-44.5
C7	-268.6	-17.9	-123.6
H8	-66.4	41.0	-135.7
O9	303.7	-210.6	101.4
C10	-144.8	114.1	48.5
C11	43.4	-138.0	31.7
C12	280.6	-100.1	54.9
H13	-206.4	90.2	134.4
H14	-155.2	-178.2	36.6
C15	-82.8	231.7	40.4
F16	-356.5	-71.2	-29.8
C17	147.4	-54.5	12.9
H18	-92.7	306.1	118.0
N19	381.4	-9.1	35.2
H20	-311.6	74.8	-160.9
H21	63.9	-233.5	78.4
N22	-86.1	-118.6	-5.5

Bonds of each atom but hydrogen, with their lengths:
C3: C7 151.4, H8 109.4, C10 150.4, N22 144.8
C7: H1 108.9, C3 151.4, F16 139.2, H20 108.8
O9: C12 122.1
C10: C3 150.4, H13 108.4, C15 133.2
C11: C17 134.7, H21 108.3, N22 136.1
C12: O9 122.1, C17 146.9, N19 137.2
C15: H6 108.3, C10 133.2, H18 108.0
F16: C7 139.2
C17: H5 108.0, C11 134.7, C12 146.9
N19: H2 100.2, H4 100.3, C12 137.2
N22: C3 144.8, C11 136.1, H14 100.5

Double bonds: O9=C12, C10=C15, C11=C17

SMILES: C=C[C@H](CF)N/C=C/C(N)=O

Atoms in the order of the SMILES: C15, C10, C3, C7, F16, N22, C11, C17, C12, N19, O9


atom	x (pm)	y (pm)	z (pm)
O1	166.8	112.2	-32.8
N2	-375.1	-74.5	9.7
O3	-261.2	-75.5	-185.5
H4	-17.4	-30.1	-154.5
F5	352.2	89.4	89.0
C6	-21.4	-27.4	-46.5
H7	-375.2	-56.4	108.2
H8	170.9	10.4	205.2
F9	341.2	233.6	-71.4
C10	107.9	-6.8	24.9
O11	86.1	9.6	160.3
H12	-462.6	-82.4	-38.7
C13	-137.6	-43.6	15.8
C14	-261.5	-65.2	-64.4
F15	353.5	23.1	-114.9
C16	300.5	114.4	-33.0
H17	176.3	-89.7	4.8
H18	-143.4	-41.0	123.8

Bonds of each atom but hydrogen, with their lengths:
O1: C10 144.8, C16 133.7
N2: H7 100.1, H12 100.3, C14 135.9
O3: C14 121.5
F5: C16 134.8
C6: H4 108.1, C10 149.1, C13 132.8
F9: C16 131.7
C10: O1 144.8, C6 149.1, O11 138.1, H17 109.3
O11: H8 96.0, C10 138.1
C13: C6 132.8, C14 149.2, H18 108.2
C14: N2 135.9, O3 121.5, C13 149.2
F15: C16 133.6
C16: O1 133.7, F5 134.8, F9 131.7, F15 133.6

Double bonds: O3=C14, C6=C13

SMILES: NC(=O)/C=C/[C@H](O)OC(F)(F)F

Atoms in the order of the SMILES: N2, C14, O3, C13, C6, C10, O11, O1, C16, F9, F15, F5